**Calculated enthalpies of isomers of C19H30N2O2S (gas phase, 298.15 K, from a machine-learned potential, ±0.3 kcal/mol)**

{"isomer": "CC[C@H]1CS[C@H](NC(=O)c2ccc(CCO)cn2)C[C@@H](C(C)C)C1", "delta_h_relative_to_the_lowest_isomer_listed_kcal_per_mol": 1.7}
{"isomer": "CC[C@H]1CS[C@H](NC(=O)c2ccc(CCO)cn2)C[C@H](C(C)C)C1", "delta_h_relative_to_the_lowest_isomer_listed_kcal_per_mol": 1.5}
{"isomer": "CC[C@H]1CS[C@@H](NC(=O)c2ccc(CCO)cn2)C[C@H](C(C)C)C1", "delta_h_relative_to_the_lowest_isomer_listed_kcal_per_mol": 1.4}
{"isomer": "CC[C@H]1CS[C@@H](NC(=O)c2ccc(CCO)cn2)C[C@@H](C(C)C)C1", "delta_h_relative_to_the_lowest_isomer_listed_kcal_per_mol": 0.0}